Conformers of N#C[C@]12CNCN[C@H]1CC[C@@H](/C(CC1CNCNC1)=N/O)[C@H]2NO, calculated (gas phase, atoms numbered as in the SMILES, hydrogens last, machine-learned potential, ±0.1 kcal/mol)

| conformer | shape | energy above the lowest (kcal/mol) |
| --- | --- | --- |
| 1 | C10-C11-C12-C13 -67°; C11-C12-C13-C14 -104°; C12-C13-C14-C15 -177°; C12-N20-O21-H48 176°; C11-C22-N23-O24 -177°; hydrogen bond N23-H···N20 2.20 Å | 0.00 |
| 2 | C10-C11-C12-C13 -118°; C11-C12-C13-C14 -76°; C12-C13-C14-C15 167°; C12-N20-O21-H48 -180°; C11-C22-N23-O24 89°; hydrogen bond O24-H···N18 1.92 Å | 0.82 |
| 3 | C10-C11-C12-C13 -153°; C11-C12-C13-C14 103°; C12-C13-C14-C15 177°; C12-N20-O21-H48 179°; C11-C22-N23-O24 -105° | 2.18 |
| 4 | C10-C11-C12-C13 -166°; C11-C12-C13-C14 69°; C12-C13-C14-C15 -171°; C12-N20-O21-H48 -179°; C11-C22-N23-O24 -67° | 3.93 |
| 5 | C10-C11-C12-C13 -80°; C11-C12-C13-C14 -113°; C12-C13-C14-C15 175°; C12-N20-O21-H48 -178°; C11-C22-N23-O24 -70°; hydrogen bond N5-H···N20 2.16 Å | 4.53 |